Computed conformers (gas phase, atoms numbered as in the SMILES, hydrogens last, from a machine-learned potential, ±0.1 kcal/mol)

CC(=O)OC/N=C\c1ccncc1

| conformer | shape | relative energy (kcal/mol) |
| --- | --- | --- |
| 1 | C1-C2-O4-C5 176°; C2-O4-C5-N6 -78°; O4-C5-N6-C7 145°; N6-C7-C8-C9 119° | 0.00 |
| 2 | C1-C2-O4-C5 -176°; C2-O4-C5-N6 76°; O4-C5-N6-C7 -151°; N6-C7-C8-C9 143° | 0.08 |
| 3 | C1-C2-O4-C5 -179°; C2-O4-C5-N6 -83°; O4-C5-N6-C7 -1°; N6-C7-C8-C9 114° | 0.26 |
| 4 | C1-C2-O4-C5 179°; C2-O4-C5-N6 -173°; O4-C5-N6-C7 -157°; N6-C7-C8-C9 150° | 0.73 |
| 5 | C1-C2-O4-C5 -179°; C2-O4-C5-N6 166°; O4-C5-N6-C7 98°; N6-C7-C8-C9 139° | 2.12 |

CC(C)(C)/C=N/CC1CCC1

| conformer | shape | relative energy (kcal/mol) |
| --- | --- | --- |
| 1 | C1-C2-C5-N6 -3°; C5-N6-C7-C8 112°; N6-C7-C8-C9 -175° | 0.00 |
| 2 | C1-C2-C5-N6 122°; C5-N6-C7-C8 123°; N6-C7-C8-C9 -54° | 0.28 |
| 3 | C1-C2-C5-N6 -1°; C5-N6-C7-C8 115°; N6-C7-C8-C9 -74° | 0.55 |
| 4 | C1-C2-C5-N6 113°; C5-N6-C7-C8 112°; N6-C7-C8-C9 170° | 0.62 |
| 5 | C1-C2-C5-N6 121°; C5-N6-C7-C8 -118°; N6-C7-C8-C9 53° | 0.67 |